Calculated geometry (isolated molecules, Å, at the energy minimum):

37
C13H17N3O3S
H 2.0720 -1.7041 -3.3537
N 2.0799 -1.4584 -2.3803
H -2.8694 2.6745 2.0563
C 2.3018 -0.1328 -2.0272
C 1.5136 0.7206 -1.3101
N 3.3991 1.7306 -1.9017
C -1.2316 1.4272 0.9192
H -2.9158 -0.6456 0.5194
C -0.4232 1.6096 -0.3586
H -2.0436 -1.8974 1.4103
H -1.6325 1.0916 3.5823
O 1.8732 -2.1997 -0.2502
O 0.3335 0.4741 -0.7641
C -1.2417 0.0852 1.6893
H 0.8830 1.9361 1.3693
H 0.6260 0.3082 2.7844
O 2.1167 1.8826 -1.1776
C -0.0113 2.3169 0.8999
H -0.1466 3.3871 0.9211
H 1.9113 -4.5516 -1.3018
C 1.5727 -3.8010 -2.0080
H 0.4950 -3.9036 -2.1306
C 0.1586 -0.3916 2.0903
H -1.9370 -0.6447 3.5869
H -1.3340 -1.2084 -0.0518
H -3.0873 0.4397 2.8066
C -1.3160 2.8960 -2.4888
H 0.8192 -0.5633 1.2466
H -1.6650 3.4075 -3.3513
C -0.9371 2.3313 -1.4943
C -2.0299 0.2636 2.9916
S -2.8129 2.2809 0.7790
C -1.9264 -0.9799 0.8326
H 0.0550 -1.3433 2.6119
H 2.0480 -3.9591 -2.9740
C 1.8646 -2.4377 -1.4389
N 3.4378 0.5590 -2.3340

Structure: C#C[C@@]1(Oc2onnc2NC(C)=O)C[C@]1(S)C(C)(C)C

26
C12H11FO2
H -2.7268 2.4169 0.0832
C -1.1296 -1.3554 -0.3255
C -1.6432 -0.1604 0.4314
C 0.1456 -1.5870 -0.6660
F 4.7211 1.4542 0.3410
H 0.3321 -2.4633 -1.2769
H 4.2503 0.1855 -1.8554
C -2.9349 0.3215 -0.2265
H -0.9009 0.6336 0.4731
C 1.3328 -0.7741 -0.3590
O -3.8874 -0.4206 -0.3060
H 2.8246 1.1151 2.0577
C 3.4776 0.0896 -1.1076
H -2.8200 -1.2797 1.9467
C 2.3351 -0.6658 -1.3298
O -1.3400 -0.2173 2.8145
H -2.1434 1.8536 -1.4715
H -3.9025 1.9676 -1.1834
H 2.2121 -1.1753 -2.2762
C 3.6170 0.7254 0.1133
C -2.9415 1.7318 -0.7379
H 0.7922 -0.2363 1.6597
C 1.5226 -0.1324 0.8697
H -1.8906 -2.0617 -0.6333
C -1.9677 -0.5878 1.8543
C 2.6655 0.6222 1.1103

Structure: CC(=O)[C@@H](C=O)/C=C\c1ccc(F)cc1